Reaction energies, computed (gas phase, 298.15 K, ±2 kJ/mol)

reaction: heat of reaction (kJ/mol), ΔG (kJ/mol)
CC(CC#N)C(=O)OO + ClCl ⇌ N#CCC(CCl)C(=O)OO + Cl: -106.7, -103.6
CC(CC#N)C(=O)OO + [H][H] ⇌ CC(CC#N)C(=O)O + O: -331.0, -341.4
CC(CC#N)C(=O)OO + ClCl ⇌ CC(Cl)(CC#N)C(=O)OO + Cl: -106.1, -101.4
CC(CC#N)C(=O)OO + O ⇌ CC(CC(N)=O)C(=O)OO: -79.8, -32.2
CBS(C)=O + ClCl ⇌ CS(=O)BCCl + Cl: -109.1, -101.9
CBS(C)=O + ClCl ⇌ CBS(=O)CCl + Cl: -107.0, -103.0
O=CCc1ccncc1 + ClCl ⇌ O=CCc1ccnc(Cl)c1 + Cl: -128.1, -125.5
O=CCc1ccncc1 + CO ⇌ COC(O)Cc1ccncc1: -58.2, -2.3
O=CCc1ccncc1 + C#N ⇌ N#CC(O)Cc1ccncc1: -61.0, -11.8
O=CCc1ccncc1 + C ⇌ CC=O + Cc1ccncc1: 2.7, -7.1
[C-]#[N+]CN + ClCl ⇌ [C-]#[N+]C(N)Cl + Cl: -113.2, -111.4
[C-]#[N+]CN ⇌ N#CCN: -81.5, -80.9
NC(=O)NC=O + OO ⇌ NC(=O)NC(=O)O + O: -350.6, -345.8
NC(=O)NC=O + O ⇌ NC(=O)O + NC=O: 4.3, -4.0
NC(=O)NC=O + O ⇌ N + O=CNC(=O)O: 16.9, 19.0
NCNC1CCCSC1 + OO ⇌ NCNC1CCCS(=O)C1 + O: -220.0, -214.5
NCNC1CCCSC1 + ClCl ⇌ NCNC1(Cl)CCCSC1 + Cl: -146.5, -142.5
NCNC1CCCSC1 + ClCl ⇌ NCNC1CCCSC1Cl + Cl: -128.6, -126.1
C#CCC(=O)OC=C + C=CC=C ⇌ C#CCC(=O)OC1CC=CCC1: -175.7, -112.6
C#CCC(=O)OC=C + O ⇌ C#CCC(=O)O + C=CO: 0.1, -4.1
C#CCC(=O)OC=C + ClCl ⇌ C#CC(Cl)C(=O)OC=C + Cl: -91.2, -89.2
C#CCC(=O)OC=C + Br ⇌ C#CCC(=O)OC(C)Br: -77.6, -31.9
COCC(=O)N(C)CF + ClCl ⇌ COCC(=O)N(CF)CCl + Cl: -114.3, -110.6
COCC(=O)N(C)CF + O ⇌ CNCF + COCC(=O)O: 13.4, 7.8
COCC(=O)N(C)CF + C ⇌ CCOC + CN(C=O)CF: 16.8, 7.2
COCC(=O)N(C)CF + ClCl ⇌ COCC(=O)N(C)C(F)Cl + Cl: -122.8, -119.3
NC=CCC=O + Br ⇌ NCC(Br)CC=O: -48.5, -5.4
NC=CCC=O + Cl ⇌ NCC(Cl)CC=O: -40.6, 2.3
NC=CCC=O + [H][H] ⇌ NC=CCCO: -69.9, -33.7
SCCCBr + N ⇌ NCCCS + Br: 24.8, 26.3
SCCCBr ⇌ C=CCS + Br: 73.2, 27.7
SCCCBr + C ⇌ CCBr + CCS: 14.4, 4.5
SCCCBr + ClCl ⇌ SCCC(Cl)Br + Cl: -110.0, -108.2
FC(F)C1=NOCC1 + ClCl ⇌ FC(F)C1=NOC(Cl)C1 + Cl: -130.9, -127.7
FC(F)C1=NOCC1 + [H][H] ⇌ FC(F)C1CCON1: -58.2, -19.4
FC(F)C1=NOCC1 + ClCl ⇌ FC(F)C1=NOCC1Cl + Cl: -107.9, -104.3
FC(F)C1=NOCC1 + C ⇌ CC1=NOCC1 + FCF: 14.6, 8.2
COC(O)(F)CSC ⇌ COC(F)=CSC + O: 116.6, 67.8
COC(O)(F)CSC + ClCl ⇌ CSCC(O)(F)OCCl + Cl: -122.0, -118.0
COC(O)(F)CSC + C ⇌ CCSC + COC(O)F: 40.9, 29.0
COC(O)(F)CSC + OO ⇌ COC(O)(F)CS(C)=O + O: -221.7, -213.2